## Calculated conformers of N#C/C=C\[C@H]1C[C@@H]1N (gas phase, atoms numbered as in the SMILES, hydrogens last, from a machine-learned potential, ±0.004 eV)

| conformer | shape | energy above the lowest (eV) |
| --- | --- | --- |
| 1 | C3-C4-C5-C6 149°; C6-C7-N8-H15 -24° | 0.000 |
| 2 | C3-C4-C5-C6 -119°; C6-C7-N8-H15 86° | 0.015 |
| 3 | C3-C4-C5-C6 23°; C6-C7-N8-H15 81° | 0.055 |
| 4 | C3-C4-C5-C6 -30°; C6-C7-N8-H15 -145° | 0.103 |
| 5 | C3-C4-C5-C6 -33°; C6-C7-N8-H15 82° | 0.132 |